Distorted molecules: computed positions (Å), relaxed positions (Å), forces (kcal/mol/Å, ±0.2) and work on the way back, half of force times distance (kcal/mol); atoms in the order of the SMILES, hydrogens last

## COC/C(C[N+](=O)[O-])=N\O

atom x y z x0 y0 z0 Fx Fy Fz work
C1 -1.909 0.994 -1.198 -1.939 1.110 -1.291 -188.2 310.8 -336.0 36.5
O2 -1.305 0.516 -0.391 -1.235 0.363 -0.322 307.0 -269.1 422.1 45.9
C3 0.109 1.044 0.025 0.055 0.882 -0.109 84.6 -491.1 -314.6 58.6
C4 0.965 -0.018 0.787 0.799 -0.083 0.760 -206.9 -66.9 -29.9 19.8
C5 0.200 -1.376 1.066 0.231 -1.435 1.025 -14.1 6.5 -13.0 -0.1
N6 0.115 -2.183 -0.334 0.122 -2.235 -0.243 -305.5 -190.2 402.5 22.2
O7 -0.607 -3.404 -0.186 -0.592 -3.221 -0.199 30.6 100.0 6.2 9.3
O8 0.749 -2.069 -1.148 0.769 -1.867 -1.209 286.9 97.3 -367.8 23.9
N9 2.017 0.107 1.374 1.922 0.162 1.314 73.3 33.7 21.4 -3.2
O10 2.380 1.415 1.049 2.349 1.457 1.006 -19.1 11.0 -23.4 1.0
H11 -2.962 0.684 -1.290 -2.923 0.661 -1.390 8.9 -3.9 -7.4 0.6
H12 -1.268 1.026 -2.198 -1.425 1.076 -2.255 -42.5 5.7 9.2 3.2
H13 -1.970 2.267 -0.822 -2.046 2.153 -0.981 -16.2 -42.2 -41.3 6.3
H14 0.610 1.046 -1.049 0.598 0.994 -1.055 -18.3 20.1 48.1 -0.6
H15 -0.033 1.757 0.386 0.016 1.864 0.371 -80.6 452.9 225.8 20.6
H16 -0.918 -1.432 1.447 -0.776 -1.398 1.426 58.4 16.9 -19.5 4.6
H17 0.883 -1.913 1.759 0.885 -2.001 1.683 -15.4 -5.8 -18.7 1.0
H18 3.112 1.577 1.569 3.188 1.515 1.468 57.1 14.3 36.5 -0.1

Sum of the work: 249.4 kcal/mol. Energy above the relaxed shape: 223.6 kcal/mol

## c1ccc(Oc2cc(C3CC3)on2)cc1

atom x y z x0 y0 z0 Fx Fy Fz work
C1 -1.671 4.290 0.156 -1.552 4.168 0.146 341.1 -407.7 -23.3 45.3
C2 -1.480 3.161 1.239 -1.425 3.110 1.039 302.1 162.8 -370.8 41.2
C3 -0.342 2.235 0.852 -0.415 2.166 0.879 -105.2 -19.2 123.8 6.2
C4 0.454 2.252 -0.176 0.457 2.291 -0.194 -63.3 183.3 -54.9 4.0
O5 1.422 1.483 -0.364 1.512 1.421 -0.388 115.0 -74.7 -27.2 7.8
C6 1.308 0.183 -0.060 1.288 0.113 -0.143 11.6 -13.8 7.9 0.0
C7 0.200 -0.613 -0.426 0.122 -0.651 -0.422 -37.5 26.8 18.1 1.0
C8 0.572 -1.841 0.077 0.493 -1.907 -0.070 -41.5 25.1 -62.9 5.4
C9 -0.119 -3.061 -0.107 -0.203 -3.192 -0.108 -80.7 -90.5 -22.6 9.3
C10 0.506 -4.536 -0.445 0.565 -4.438 -0.485 113.9 54.5 -175.8 9.5
C11 0.138 -4.561 0.796 0.113 -4.245 0.927 35.4 128.7 208.5 33.5
O12 1.790 -1.753 0.410 1.760 -1.905 0.381 87.6 -72.5 71.2 3.2
N13 2.307 -0.498 0.539 2.269 -0.600 0.340 -38.2 43.8 -45.8 3.0
C14 0.373 3.535 -1.146 0.348 3.344 -1.093 125.6 -237.5 38.1 22.1
C15 -0.631 4.249 -0.970 -0.660 4.284 -0.915 -122.3 -114.1 233.1 6.2
H16 -2.235 4.869 0.393 -2.335 4.899 0.280 -270.1 289.6 81.8 13.2
H17 -2.099 2.855 1.747 -2.107 3.020 1.872 -254.9 -112.7 230.0 6.1
H18 -0.264 1.357 1.564 -0.302 1.352 1.579 2.3 22.3 -19.4 -0.2
H19 -0.806 -0.208 -0.725 -0.820 -0.317 -0.816 32.7 -17.8 5.0 0.5
H20 -1.250 -2.782 -0.510 -1.226 -3.122 -0.446 71.3 -33.9 28.0 7.5
H21 1.645 -4.503 -0.707 1.616 -4.311 -0.692 -51.9 -1.7 8.6 0.7
H22 -0.022 -5.237 -0.993 0.050 -5.163 -1.096 -22.8 -12.2 -50.0 1.3
H23 1.083 -4.111 1.506 0.863 -3.991 1.659 -76.5 -45.2 -21.0 4.1
H24 -0.801 -4.959 1.057 -0.712 -4.838 1.288 -11.4 -12.3 25.9 1.7
H25 1.077 3.182 -1.918 1.051 3.411 -1.910 -9.9 43.3 -6.5 5.1
H26 -0.781 4.976 -1.408 -0.750 5.105 -1.612 -52.5 285.4 -199.7 38.0

Sum of the work: 275.8 kcal/mol. Energy above the relaxed shape: 272.7 kcal/mol

## C#C[C@H]1C=CCC[C@H]1c1ccco1

atom x y z x0 y0 z0 Fx Fy Fz work
C1 1.422 -1.960 -1.640 1.433 -1.959 -1.661 8.4 -39.5 -64.3 0.7
C2 1.310 -1.325 -0.640 1.307 -1.332 -0.639 -6.4 21.2 31.3 0.0
C3 1.152 -0.538 0.585 1.156 -0.548 0.591 2.2 -13.5 24.0 0.1
C4 2.376 0.330 0.824 2.371 0.323 0.812 -23.8 3.6 -9.4 0.1
C5 2.362 1.646 0.628 2.365 1.643 0.623 3.8 5.7 -6.8 0.0
C6 1.180 2.416 0.113 1.169 2.412 0.147 -11.2 -4.4 46.0 0.9
C7 0.093 1.498 -0.376 0.066 1.497 -0.374 -32.9 -7.9 11.5 0.5
C8 -0.145 0.314 0.600 -0.124 0.317 0.571 37.1 16.7 -26.1 0.8
C9 -1.310 -0.481 0.242 -1.326 -0.488 0.233 -32.2 4.5 -27.8 0.4
C10 -2.253 -0.410 -0.756 -2.247 -0.432 -0.762 1.7 -22.7 19.3 0.2
C11 -3.166 -1.528 -0.535 -3.156 -1.517 -0.535 32.1 12.3 25.3 0.2
C12 -2.691 -2.158 0.604 -2.714 -2.147 0.579 -13.3 24.8 -43.4 0.8
O13 -1.572 -1.519 1.040 -1.600 -1.534 1.065 -6.2 -25.9 25.0 0.6
H14 1.538 -2.543 -2.575 1.541 -2.516 -2.558 -4.1 19.4 31.9 0.5
H15 1.086 -1.272 1.430 1.073 -1.253 1.421 0.7 12.3 -14.2 0.2
H16 3.251 -0.185 1.127 3.277 -0.177 1.129 16.8 -6.1 7.0 0.2
H17 3.251 2.228 0.814 3.270 2.204 0.824 4.7 -0.6 2.3 0.1
H18 1.462 3.102 -0.648 1.475 3.112 -0.633 9.0 14.0 -15.7 0.0
H19 0.804 3.040 0.981 0.788 3.026 0.969 5.4 -11.3 -20.8 0.2
H20 -0.864 2.036 -0.480 -0.866 2.051 -0.476 8.4 -0.5 -1.1 0.0
H21 0.326 1.078 -1.343 0.333 1.114 -1.362 4.6 -1.9 -8.7 0.1
H22 -0.233 0.718 1.593 -0.243 0.704 1.588 -3.7 2.7 13.7 0.0
H23 -2.266 0.304 -1.545 -2.271 0.283 -1.565 -2.4 5.9 -7.1 0.0
H24 -4.027 -1.763 -1.125 -4.014 -1.788 -1.121 -3.8 -4.5 0.0 0.0
H25 -3.066 -3.007 1.131 -3.061 -2.999 1.133 5.2 -4.1 8.2 0.0

Sum of the work: 6.4 kcal/mol. Energy above the relaxed shape: 6.5 kcal/mol